# Conformers (computed, gas phase, atoms numbered as in the SMILES, hydrogens last, machine-learned potential, ±0.004 eV)

## COc1ccc(CC(=O)N(C)CCF)cc1

conformer: shape, relative energy (eV)
1: C1-O2-C3-C4 0°; C5-C6-C7-C8 47°; C6-C7-C8-O9 -102°; C7-C8-N10-C11 -10°; C8-N10-C12-C13 81°, 0.000
2: C1-O2-C3-C4 0°; C5-C6-C7-C8 135°; C6-C7-C8-O9 105°; C7-C8-N10-C11 9°; C8-N10-C12-C13 -80°, 0.004
3: C1-O2-C3-C4 1°; C5-C6-C7-C8 131°; C6-C7-C8-O9 103°; C7-C8-N10-C11 178°; C8-N10-C12-C13 96°, 0.024
4: C1-O2-C3-C4 -179°; C5-C6-C7-C8 129°; C6-C7-C8-O9 104°; C7-C8-N10-C11 178°; C8-N10-C12-C13 99°, 0.046
5: C1-O2-C3-C4 179°; C5-C6-C7-C8 132°; C6-C7-C8-O9 105°; C7-C8-N10-C11 2°; C8-N10-C12-C13 86°, 0.074

## COc1ccc(CC(=O)N(C)COC(C)=O)cc1

1: C1-O2-C3-C4 2°; C5-C6-C7-C8 128°; C6-C7-C8-O9 101°; C7-C8-N10-C11 175°; C8-N10-C12-O13 87°, 0.000
2: C1-O2-C3-C4 -180°; C5-C6-C7-C8 47°; C6-C7-C8-O9 -98°; C7-C8-N10-C11 180°; C8-N10-C12-O13 78°, 0.055
3: C1-O2-C3-C4 179°; C5-C6-C7-C8 140°; C6-C7-C8-O9 104°; C7-C8-N10-C11 4°; C8-N10-C12-O13 -80°, 0.084
4: C1-O2-C3-C4 180°; C5-C6-C7-C8 -48°; C6-C7-C8-O9 105°; C7-C8-N10-C11 -176°; C8-N10-C12-O13 -84°, 0.086
5: C1-O2-C3-C4 -179°; C5-C6-C7-C8 134°; C6-C7-C8-O9 102°; C7-C8-N10-C11 -175°; C8-N10-C12-O13 -86°, 0.096

## COc1ccc(CN(C)C(=O)C[N+](=O)[O-])cc1

1: C1-O2-C3-C4 179°; C5-C6-C7-N8 -122°; C6-C7-N8-C9 62°; C7-N8-C10-O11 -8°; N8-C10-C12-N13 -66°, 0.000
2: C1-O2-C3-C4 0°; C5-C6-C7-N8 75°; C6-C7-N8-C9 70°; C7-N8-C10-O11 -7°; N8-C10-C12-N13 179°, 0.043
3: C1-O2-C3-C4 -1°; C5-C6-C7-N8 69°; C6-C7-N8-C9 71°; C7-N8-C10-O11 -5°; N8-C10-C12-N13 178°, 0.045
4: C1-O2-C3-C4 1°; C5-C6-C7-N8 -107°; C6-C7-N8-C9 68°; C7-N8-C10-O11 -8°; N8-C10-C12-N13 -180°, 0.049
5: C1-O2-C3-C4 -179°; C5-C6-C7-N8 -68°; C6-C7-N8-C9 -72°; C7-N8-C10-O11 1°; N8-C10-C12-N13 -172°, 0.052

## COc1ccc(CN(C)C(=O)C[Si](C)(C)C)cc1

1: C1-O2-C3-C4 0°; C5-C6-C7-N8 72°; C6-C7-N8-C9 68°; C7-N8-C10-O11 -8°; N8-C10-C12-Si13 91°, 0.000
2: C1-O2-C3-C4 179°; C5-C6-C7-N8 66°; C6-C7-N8-C9 65°; C7-N8-C10-O11 -7°; N8-C10-C12-Si13 93°, 0.000
3: C1-O2-C3-C4 1°; C5-C6-C7-N8 -116°; C6-C7-N8-C9 67°; C7-N8-C10-O11 -6°; N8-C10-C12-Si13 -179°, 0.037
4: C1-O2-C3-C4 0°; C5-C6-C7-N8 73°; C6-C7-N8-C9 69°; C7-N8-C10-O11 -7°; N8-C10-C12-Si13 -179°, 0.037
5: C1-O2-C3-C4 -179°; C5-C6-C7-N8 73°; C6-C7-N8-C9 69°; C7-N8-C10-O11 -7°; N8-C10-C12-Si13 -177°, 0.037

## CSCC(=O)N(C)C

1: C1-S2-C3-C4 -63°; S2-C3-C4-O5 100°; C3-C4-N6-C7 174°, 0.000
2: C1-S2-C3-C4 174°; S2-C3-C4-O5 -107°; C3-C4-N6-C7 178°, 0.097
3: C1-S2-C3-C4 67°; S2-C3-C4-O5 -5°; C3-C4-N6-C7 -175°, 0.116
4: C1-S2-C3-C4 -67°; S2-C3-C4-O5 5°; C3-C4-N6-C7 -174°, 0.119

## CSCC(=O)N(C)CBr

1: C1-S2-C3-C4 59°; S2-C3-C4-O5 -103°; C3-C4-N6-C7 171°; C4-N6-C8-Br9 83°, 0.000
2: C1-S2-C3-C4 -59°; S2-C3-C4-O5 101°; C3-C4-N6-C7 10°; C4-N6-C8-Br9 -86°, 0.019
3: C1-S2-C3-C4 -60°; S2-C3-C4-O5 101°; C3-C4-N6-C7 -11°; C4-N6-C8-Br9 91°, 0.040
4: C1-S2-C3-C4 -49°; S2-C3-C4-O5 106°; C3-C4-N6-C7 -180°; C4-N6-C8-Br9 96°, 0.079
5: C1-S2-C3-C4 -177°; S2-C3-C4-O5 108°; C3-C4-N6-C7 -173°; C4-N6-C8-Br9 -83°, 0.080